**Electron affinities of radicals (calculated, gas phase, 298.15 K, ±2 kJ/mol)**

{"radical": "CC(C)C[N]CN", "anion": "CC(C)C[N-]CN", "electron_affinity_kj_per_mol": 95.9}
{"radical": "CC(C)CN[CH]C(N)=O", "anion": "CC(C)CN[CH-]C(N)=O", "electron_affinity_kj_per_mol": 96.3}
{"radical": "CC(C)CNC[NH]", "anion": "CC(C)CNC[NH-]", "electron_affinity_kj_per_mol": 98.3}
{"radical": "CC(C)C[N]CN(C)C", "anion": "CC(C)C[N-]CN(C)C", "electron_affinity_kj_per_mol": 101.8}
{"radical": "CC(C)C[N]CCO", "anion": "CC(C)C[N-]CCO", "electron_affinity_kj_per_mol": 125.0}
{"radical": "CC(C)C[N]CC(N)=O", "anion": "CC(C)C[N-]CC(N)=O", "electron_affinity_kj_per_mol": 137.8}
{"radical": "CC(C)CNCC[O]", "anion": "CC(C)CNCC[O-]", "electron_affinity_kj_per_mol": 196.4}
{"radical": "CC(C)CNCC([NH])=O", "anion": "CC(C)CNCC([NH-])=O", "electron_affinity_kj_per_mol": 293.0}